Reaction enthalpies from bond strengths (calculated, gas phase, 298.15 K, bond dissociation enthalpies in kcal/mol, machine-learned potential, ±0.5 kcal/mol):

CCOc1ncc[nH]1 + water, O → Oc1ncc[nH]1 + ethanol, CCO
Broken: C-O in CCOc1ncc[nH]1 110.1, O-H in water, O 118.6
Formed: C-O in Oc1ncc[nH]1 119.3, O-H in ethanol, CCO 104.8
ΔH = 228.7 - 224.1 = 4.6 kcal/mol